## Electron affinities of radicals (calculated, gas phase, 298.15 K, ±0.02 eV)

radical: anion, electron affinity (eV)
[SiH3]C1=N[N]CC1: [SiH3]C1=N[N-]CC1, 1.647
[NH]Cc1ccc(N)cn1: [NH-]Cc1ccc(N)cn1, 0.899
[NH]c1ccc(CN)nc1: [NH-]c1ccc(CN)nc1, 1.930